## Bonds broken and formed, computed (isolated molecules, 298.15 K, bond dissociation enthalpies in kJ/mol, machine-learned potential, ±3 kJ/mol)

CC(C)(C)N1CCN(c2ccccc2)CC1 + ClCl -> CC(C)(C)N1CCN(c2ccccc2)CC1Cl + Cl
Broken: C-H in CC(C)(C)N1CCN(c2ccccc2)CC1 395.7, Cl-Cl in ClCl 242.0
Formed: C-Cl in CC(C)(C)N1CCN(c2ccccc2)CC1Cl 355.3, H-Cl in Cl 431.1
ΔH = 637.7 - 786.4 = -148.7 kJ/mol